**Calculated reaction enthalpies from bond strengths (gas phase, 298.15 K, bond dissociation enthalpies in kJ/mol, ±2 kJ/mol)**

O=C1C(O)CCC1CO + chlorine, ClCl → hydrogen chloride, Cl + O=C1C(O)CCC1(Cl)CO
Broken: H-C in O=C1C(O)CCC1CO 369.5, Cl-Cl in chlorine, ClCl 242.0
Formed: H-Cl in hydrogen chloride, Cl 431.1, C-Cl in O=C1C(O)CCC1(Cl)CO 300.5
ΔH = 611.5 - 731.6 = -120.1 kJ/mol

CC(=O)c1cc(-c2ccccc2)c(O)o1 + hydrogen chloride, Cl → Oc1oc(Cl)cc1-c1ccccc1 + acetaldehyde, CC=O
Broken: C-C in CC(=O)c1cc(-c2ccccc2)c(O)o1 454.0, Cl-H in hydrogen chloride, Cl 431.1
Formed: C-Cl in Oc1oc(Cl)cc1-c1ccccc1 424.7, C-H in acetaldehyde, CC=O 372.9
ΔH = 885.1 - 797.6 = 87.5 kJ/mol